Heats of reaction, computed (isolated molecules, 298.15 K, ±3 kJ/mol):

| reaction | type | heat of reaction (kJ/mol) |
| --- | --- | --- |
| COCN=[N+]=[N-] + [H][H] (hydrogen) -> COCN + N#N (nitrogen) | reduction of the azide with hydrogen | -328 |
| COCN=[N+]=[N-] + ClCl (chlorine) -> [N-]=[N+]=NCOCCl + Cl (hydrogen chloride) | chlorination of a saturated carbon | -131 |
| COCN=[N+]=[N-] + C#C (acetylene) -> COCn1ccnn1 | addition of acetylene to the azide | -274 |
| COCN=[N+]=[N-] + ClCl (chlorine) -> COC(Cl)N=[N+]=[N-] + Cl (hydrogen chloride) | chlorination of a saturated carbon | -133 |
| NCc1cncnn1 + ClCl (chlorine) -> NCc1nncnc1Cl + Cl (hydrogen chloride) | chlorination of the aromatic ring | -128 |
| NCc1cncnn1 + O[N+](=O)[O-] (nitric acid) -> NCc1cnc([N+](=O)[O-])nn1 + O (water) | nitration of the aromatic ring with nitric acid | -94 |
| NCc1cncnn1 + ClCl (chlorine) -> NCc1cnc(Cl)nn1 + Cl (hydrogen chloride) | chlorination of the aromatic ring | -119 |
| NCc1cncnn1 + ClCl (chlorine) -> NC(Cl)c1cncnn1 + Cl (hydrogen chloride) | chlorination of a saturated carbon | -139 |
| NCc1cncnn1 + C (methane) -> CN (methylamine) + Cc1cncnn1 | exchange of groups with methane | 17 |
| NCc1cncnn1 + O[N+](=O)[O-] (nitric acid) -> NCc1nncnc1[N+](=O)[O-] + O (water) | nitration of the aromatic ring with nitric acid | -101 |
| Fc1ccnc(Cl)n1 + ClCl (chlorine) -> Fc1cc(Cl)nc(Cl)n1 + Cl (hydrogen chloride) | chlorination of the aromatic ring | -122 |
| Fc1ccnc(Cl)n1 + O[N+](=O)[O-] (nitric acid) -> O=[N+]([O-])c1cc(F)nc(Cl)n1 + O (water) | nitration of the aromatic ring with nitric acid | -99 |
| Fc1ccnc(Cl)n1 + O[N+](=O)[O-] (nitric acid) -> O=[N+]([O-])c1cnc(Cl)nc1F + O (water) | nitration of the aromatic ring with nitric acid | -79 |
| Fc1ccnc(Cl)n1 + ClCl (chlorine) -> Fc1nc(Cl)ncc1Cl + Cl (hydrogen chloride) | chlorination of the aromatic ring | -102 |
| C#Cc1ccc(O)cn1 + [H][H] (hydrogen) -> C=Cc1ccc(O)cn1 | hydrogenation of the C#C bond to C=C | -183 |
| C#Cc1ccc(O)cn1 + ClCl (chlorine) -> C#Cc1ncc(O)cc1Cl + Cl (hydrogen chloride) | chlorination of the aromatic ring | -113 |
| C#Cc1ccc(O)cn1 + O[N+](=O)[O-] (nitric acid) -> C#Cc1cc([N+](=O)[O-])c(O)cn1 + O (water) | nitration of the aromatic ring with nitric acid | -126 |
| C#Cc1ccc(O)cn1 + ClCl (chlorine) -> C#Cc1ccc(O)c(Cl)n1 + Cl (hydrogen chloride) | chlorination of the aromatic ring | -136 |
| C#Cc1ccc(O)cn1 + O[N+](=O)[O-] (nitric acid) -> C#Cc1ccc(O)c([N+](=O)[O-])n1 + O (water) | nitration of the aromatic ring with nitric acid | -134 |